**Effects of one substituent (computed, isolated molecules)**

Length of the C-C bond

| substituent | molecule | length of the C-C bond (Å) |
| --- | --- | --- |
| methylsulfonyl | C=CCCc1cccc(S(C)(=O)=O)c1 | 1.502 |
| methyl | C=CCCc1cccc(C)c1 | 1.503 |
| ethynyl | C#Cc1cccc(CCC=C)c1 | 1.503 |
| amino | C=CCCc1cccc(N)c1 | 1.505 |
| formyl | C=CCCc1cccc(C=O)c1 | 1.503 |

Length of the C:N bond

| substituent | molecule | length of the C:N bond (Å) |
| --- | --- | --- |
| benzyl | FC(F)(F)c1cc(Cc2ccccc2)on1 | 1.306 |
| carbamoyl | NC(=O)c1cc(C(F)(F)F)no1 | 1.309 |
| vinyl | C=Cc1cc(C(F)(F)F)no1 | 1.308 |
| chloro | FC(F)(F)c1cc(Cl)on1 | 1.308 |
| phenyl | FC(F)(F)c1cc(-c2ccccc2)on1 | 1.308 |

Length of the C=O bond

| substituent | molecule | length of the C=O bond (Å) |
| --- | --- | --- |
| aminomethyl | CC(=O)CC(=O)CCN | 1.209 |
| isopropyl | CC(=O)CC(=O)CC(C)C | 1.211 |
| cyano | CC(=O)CC(=O)CC#N | 1.204 |
| H | CC(=O)CC(C)=O | 1.210 |
| acetyl | CC(=O)CC(=O)CC(C)=O | 1.210 |